# Torsional profiles (computed, gas phase, the rest relaxed at each angle, atoms numbered as in the SMILES, hydrogens last, from a machine-learned potential, ±0.4 kJ/mol)

## CP(C)[C@@H]1CN1

C1-P2-C4-C5 angle (degrees): energy (kJ/mol)
- 0: 8.4
- 60: 5.0
- 120: 7.7
- 180: 5.4
- 240: 13.6
- 300: 6.5

## C=C[C@@H]1N[C@@H]1C=C

C1-C2-C3-N4 angle (degrees): energy (kJ/mol)
- 0: 6.2
- 60: 19.8
- 120: 14.7
- 180: 10.2
- 240: 1.5
- 300: 13.2

## C#C[C@@](C)(N)C#N

C2-C3-N5-H12 angle (degrees): energy (kJ/mol)
- 0: 10.4
- 60: 0.0
- 120: 16.3
- 180: 9.0
- 240: 12.4
- 300: 1.7

## COC(=O)/C=C/C#N

C1-O2-C3-O4 angle (degrees): energy (kJ/mol)
- 0: 0.0
- 60: 40.5
- 120: 52.2
- 180: 36.7
- 240: 52.2
- 300: 40.5